**Bond strengths (computed, gas phase, 298.15 K, machine-learned potential, ±1.8 kJ/mol)**

BrCOCBr

| bond | radicals formed | bond dissociation enthalpy (kJ/mol) |
| --- | --- | --- |
| C-Br | [Br] + [CH2]OCBr | 291.0 |
| C-O | [CH2]Br + [O]CBr | 359.8 |
| C-H | Br[CH]OCBr + [H] | 412.7 |

BrCOCC1CC1

| bond | radicals formed | bond dissociation enthalpy (kJ/mol) |
| --- | --- | --- |
| C-Br | [Br] + [CH2]OCC1CC1 | 292.3 |
| C-O | [O]CBr + [CH2]C1CC1 | 352.5 |
| C-O | [CH2]Br + [O]CC1CC1 | 365.2 |
| C-H | BrCO[CH]C1CC1 + [H] | 400.0 |
| C-H | Br[CH]OCC1CC1 + [H] | 405.1 |
| C-C | [CH2]OCBr + [CH]1CC1 | 411.2 |
| C-H | BrCOC[C]1CC1 + [H] | 450.6 |
| C-H | BrCOCC1[CH]C1 + [H] | 457.0 |

BrCOCCc1ccccc1

| bond | radicals formed | bond dissociation enthalpy (kJ/mol) |
| --- | --- | --- |
| C-Br | [Br] + [CH2]OCCc1ccccc1 | 290.7 |
| C-C | [CH2]OCBr + [CH2]c1ccccc1 | 322.2 |
| C-O | [O]CBr + [CH2]Cc1ccccc1 | 365.2 |
| C-O | [CH2]Br + [O]CCc1ccccc1 | 365.6 |
| C-H | BrCOC[CH]c1ccccc1 + [H] | 372.0 |
| C-H | Br[CH]OCCc1ccccc1 + [H] | 405.7 |
| C-H | BrCO[CH]Cc1ccccc1 + [H] | 406.6 |
| C-C | [CH2]COCBr + [c]1ccccc1 | 433.9 |
| C-H | BrCOCCc1[c]cccc1 + [H] | 470.4 |
| C-H | BrCOCCc1c[c]ccc1 + [H] | 471.1 |
| C-H | BrCOCCc1cc[c]cc1 + [H] | 472.5 |